**Interaction energies (calculated, isolated molecules, molecules kept rigid in the shapes that they have in contact, zero with the same shapes far apart, ±0.1 kcal/mol)**

O=COCCl and COC=O (methyl formate), C···O:

distance (Å): interaction energy (kcal/mol)
2.82: -2.4
3.02: -4.4
3.22: -4.9
3.42: -4.6
3.62: -4.1
3.92: -3.2
4.22: -2.4
4.72: -1.5
5.22: -1.0
6.22: -0.4
7.22: -0.2
9.22: -0.1

PCCCl and c1ccncc1 (pyridine), P···N:

3.33: -3.6
3.53: -5.0
3.73: -5.4
3.93: -5.1
4.13: -4.7
4.43: -3.8
4.73: -3.0
5.23: -1.9
5.73: -1.1
6.73: -0.4
7.73: -0.2
9.73: 0.0

O=CC=C=CF and c1ccoc1 (furan), C···C:

2.91: -2.1
3.11: -4.2
3.31: -4.6
3.51: -4.3
3.71: -3.8
4.01: -2.9
4.31: -2.2
4.81: -1.3
5.31: -0.8
6.31: -0.4
7.31: -0.2
9.31: -0.1